Calculated geometry of O=Cc1ccc(Br)o1, C5H3BrO2 (isolated molecules, Å, at the energy minimum):

Rotational constants (GHz): 5.701, 0.617, 0.556

11
O=Cc1ccc(Br)o1
H -1.750 0.355 2.083
O -2.908 0.350 0.422
H 1.771 -0.343 -1.965
C 1.573 -0.162 0.194
C 1.149 -0.209 -1.099
C -1.839 0.279 0.988
C -0.262 -0.045 -1.038
O 0.552 0.017 1.051
C -0.581 0.087 0.281
H -0.966 -0.026 -1.851
Br 3.262 -0.302 0.932